# Calculated effects of one substituent (isolated molecules, 298.15 K, machine-learned potential, ±2 kJ/mol)

## Bond dissociation enthalpy

substituent,molecule,product,bond dissociation enthalpy (kJ/mol)
vinyl,C=Cc1cccc(NC(=O)CC)c1,C=Cc1cccc([NH])c1 + CC[C]=O,348
chloro,CCC(=O)Nc1cccc(Cl)c1,CC[C]=O + [NH]c1cccc(Cl)c1,349
fluoro,CCC(=O)Nc1cccc(F)c1,CC[C]=O + [NH]c1cccc(F)c1,350
acetyl,CCC(=O)Nc1cccc(C(C)=O)c1,CC[C]=O + CC(=O)c1cccc([NH])c1,351
trifluoromethyl,CCC(=O)Nc1cccc(C(F)(F)F)c1,CC[C]=O + [NH]c1cccc(C(F)(F)F)c1,352

substituent,molecule,product,bond dissociation enthalpy (kJ/mol)
trifluoromethyl,[N-]=[N+]=NC(=O)CCCCC(F)(F)F,[CH2]C(=O)N=[N+]=[N-] + [CH2]CCC(F)(F)F,357
formyl,[N-]=[N+]=NC(=O)CCCCC=O,[CH2]C(=O)N=[N+]=[N-] + [CH2]CCC=O,358
cyano,N#CCCCCC(=O)N=[N+]=[N-],[CH2]CCC#N + [CH2]C(=O)N=[N+]=[N-],359
methoxycarbonyl,COC(=O)CCCCC(=O)N=[N+]=[N-],[CH2]CCC(=O)OC + [CH2]C(=O)N=[N+]=[N-],360
carbamoyl,[N-]=[N+]=NC(=O)CCCCC(N)=O,[CH2]C(=O)N=[N+]=[N-] + [CH2]CCC(N)=O,363

## Proton affinity

substituent,molecule,product,proton affinity (kJ/mol)
H,C#Cc1ccno1,C#Cc1cc[nH+]o1,847
oxiranyl,C#Cc1cc(C2CO2)no1,C#Cc1cc(C2CO2)[nH+]o1,866
methylthio,C#Cc1cc(SC)no1,C#Cc1cc(SC)[nH+]o1,872
tert-butyl,C#Cc1cc(C(C)(C)C)no1,C#Cc1cc(C(C)(C)C)[nH+]o1,889
aminomethyl,C#Cc1cc(CN)no1,C#Cc1cc(CN)[nH+]o1,897